# Calculated effects of one substituent (isolated molecules, 298.15 K, ±0.5 kcal/mol)

## Bond dissociation enthalpy

substituent   molecule            product                     bond dissociation enthalpy (kcal/mol)
vinyl         C=Cc1cccc(CC)c1     C=Cc1c[c]cc(CC)c1 + [H]     112.4
chloromethyl  CCc1cccc(CCl)c1     CCc1c[c]cc(CCl)c1 + [H]     112.7
formyl        CCc1cccc(C=O)c1     CCc1c[c]cc(C=O)c1 + [H]     112.7
fluoro        CCc1cccc(F)c1       CCc1c[c]cc(F)c1 + [H]       112.8
carboxy       CCc1cccc(C(=O)O)c1  CCc1c[c]cc(C(=O)O)c1 + [H]  112.9

substituent  molecule           product                      bond dissociation enthalpy (kcal/mol)
hydroxy      CC(C)CC(C)CO       [CH2]C(CO)CC(C)C + [H]       101.1
aminomethyl  CC(C)CC(C)CCN      [CH2]C(CCN)CC(C)C + [H]      101.1
methyl       CCC(C)CC(C)C       [CH2]C(CC)CC(C)C + [H]       101.2
cyclopropyl  CC(C)CC(C)CC1CC1   [CH2]C(CC(C)C)CC1CC1 + [H]   101.4
carbamoyl    CC(C)CC(C)CC(N)=O  [CH2]C(CC(N)=O)CC(C)C + [H]  101.5

## Deprotonation enthalpy

substituent      molecule               product                    deprotonation enthalpy (kcal/mol)
methylsulfonyl   CS(=O)(=O)CC#CCC(N)=O  CS(=O)(=O)CC#C[CH-]C(N)=O  345.5
amino            NCC#CCC(N)=O           NCC#C[CH-]C(N)=O           354.6
methoxycarbonyl  COC(=O)CC#CCC(N)=O     COC(=O)CC#C[CH-]C(N)=O     356.7
vinyl            C=CCC#CCC(N)=O         C=CCC#C[CH-]C(N)=O         357.0
aminomethyl      NCCC#CCC(N)=O          NCCC#C[CH-]C(N)=O          357.5